Proton affinities of CCC(=O)C=CCC(=O)OC (calculated, isolated molecules, 298.15 K, ±0.5 kcal/mol)

| ion formed | atom | proton affinity (kcal/mol) |
| --- | --- | --- |
| CCC(=O)C=CCC(=[OH+])OC | O | 218.0 |
| CCC(=[OH+])C=CCC(=O)OC | O | 206.9 |